Acidities, calculated (isolated molecules, 298.15 K, from a machine-learned potential, ±0.5 kcal/mol):

C#CCOC(=O)C(N)C=O:

ion formed: atom, deprotonation enthalpy (kcal/mol)
- C#CCOC(=O)[C-](N)C=O: C, 335.1
- [C-]#CCOC(=O)C(N)C=O: C, 364.4
- C#CCOC(=O)C([NH-])C=O: N, 373.7

C#CCOC(=O)C(N)CN:

- C#CCOC(=O)[C-](N)CN: C, 364.3
- [C-]#CCOC(=O)C(N)CN: C, 367.0
- C#CCOC(=O)C([NH-])CN: N, 379.1
- C#CCOC(=O)C(N)C[NH-]: N, 382.6